Heats of reaction, calculated (isolated molecules, 298.15 K, ±2 to 5 kJ/mol)

reaction	type	heat of reaction (kJ/mol)
CC(=O)C(N)C(=O)OCCO + methylamine, CN -> CN=C(C)C(N)C(=O)OCCO + water, O	imine formation with methylamine	-7
CC(=O)C(N)C(=O)OCCO + chlorine, ClCl -> CC(=O)C(N)(Cl)C(=O)OCCO + hydrogen chloride, Cl	chlorination of a saturated carbon	-120
CC(=O)OC(CN(C)C)c1ccc(N)cc1 + chlorine, ClCl -> CC(=O)OC(CN(C)C)c1ccc(N)c(Cl)c1 + hydrogen chloride, Cl	chlorination of the aromatic ring	-128
CC(=O)OC(CN(C)C)c1ccc(N)cc1 + nitric acid, O[N+](=O)[O-] -> CC(=O)OC(CN(C)C)c1ccc(N)c([N+](=O)[O-])c1 + water, O	nitration of the aromatic ring with nitric acid	-135
O=Cc1ccc2ccc(S)cc2n1 + hydrogen cyanide, C#N -> N#CC(O)c1ccc2ccc(S)cc2n1	addition of hydrogen cyanide to the carbonyl group	-54
O=Cc1ccc2ccc(S)cc2n1 + nitric acid, O[N+](=O)[O-] -> O=Cc1cc([N+](=O)[O-])c2ccc(S)cc2n1 + water, O	nitration of the aromatic ring with nitric acid	-100
Nc1scc(SC23CCCC(O)C2CCNC3)c1NO + nitric acid, O[N+](=O)[O-] -> Nc1sc([N+](=O)[O-])c(SC23CCCC(O)C2CCNC3)c1NO + water, O	nitration of the aromatic ring with nitric acid	-91
Nc1scc(SC23CCCC(O)C2CCNC3)c1NO -> Nc1scc(SC23CCCC(=O)C2CCNC3)c1NO + hydrogen, [H][H]	loss of hydrogen from the alcohol	59
NCC(O)CO[N+](=O)[O-] + chlorine, ClCl -> NC(Cl)C(O)CO[N+](=O)[O-] + hydrogen chloride, Cl	chlorination of a saturated carbon	-144
NCC(O)CO[N+](=O)[O-] -> NCC(=O)CO[N+](=O)[O-] + hydrogen, [H][H]	loss of hydrogen from the alcohol	76
C#CC1CCCC(C(C)C)N1 + chlorine, ClCl -> C#CC1NC(C(C)C)CCC1Cl + hydrogen chloride, Cl	chlorination of a saturated carbon	-128
C#CC1CCCC(C(C)C)N1 + hydrogen, [H][H] -> C=CC1CCCC(C(C)C)N1	hydrogenation of the C#C bond to C=C	-174